Calculated reaction energies (isolated molecules, 298.15 K, ±3 kJ/mol)

reaction: ΔH (kJ/mol), Gibbs energy of reaction (kJ/mol)
C=C(COC=CC(C)C)Oc1ccccc1 + chlorine (ClCl) -> C=C(COC=CC(C)C)Oc1ccccc1Cl + hydrogen chloride (Cl): -118.0, -111.0
C=C(COC=CC(C)C)Oc1ccccc1 + hydrogen bromide (Br) -> CC(C)C=COCC(C)(Br)Oc1ccccc1: -81.8, -32.3
C=C(COC=CC(C)C)Oc1ccccc1 + bromine (BrBr) -> C=C(COC(Br)C(Br)C(C)C)Oc1ccccc1: -121.6, -70.1
C=C(COC=CC(C)C)Oc1ccccc1 + chlorine (ClCl) -> C=C(Oc1ccccc1)C(Cl)OC=CC(C)C + hydrogen chloride (Cl): -125.9, -123.5
C=C(COC=CC(C)C)Oc1ccccc1 + hydrogen chloride (Cl) -> CC(C)C=COCC(C)(Cl)Oc1ccccc1: -69.2, -21.1
C=C(COC=CC(C)C)Oc1ccccc1 + water (O) -> C=C(COCC(O)C(C)C)Oc1ccccc1: -37.2, 11.8
C=C(COC=CC(C)C)Oc1ccccc1 + chlorine (ClCl) -> C=C(COC=CC(C)C)Oc1ccc(Cl)cc1 + hydrogen chloride (Cl): -116.6, -112.5
C=C(COC=CC(C)C)Oc1ccccc1 + hydrogen ([H][H]) -> CC(C)C=COCC(C)Oc1ccccc1: -124.6, -87.6
C=C(COC=CC(F)(F)F)c1ccco1 + water (O) -> C=C(COC(O)CC(F)(F)F)c1ccco1: -64.9, -15.9
C=C(COC=CC(F)(F)F)c1ccco1 + water (O) -> CC(O)(COC=CC(F)(F)F)c1ccco1: -43.3, 4.4
C=C(COC=CC(F)(F)F)c1ccco1 + chlorine (ClCl) -> C=C(c1ccco1)C(Cl)OC=CC(F)(F)F + hydrogen chloride (Cl): -118.4, -116.9
C=C(COC=CC(F)(F)F)c1ccco1 + hydrogen chloride (Cl) -> CC(Cl)(COC=CC(F)(F)F)c1ccco1: -56.2, -10.1
C=C(COC=CC(F)(F)F)c1ccco1 + nitric acid (O[N+](=O)[O-]) -> C=C(COC=CC(F)(F)F)c1ccc([N+](=O)[O-])o1 + water (O): -105.5, -98.2
C=C(COC=CC(F)(F)F)c1ccco1 + hydrogen bromide (Br) -> C=C(COC(Br)CC(F)(F)F)c1ccco1: -70.2, -22.4
C=C(COC=CC(F)(F)F)c1ccco1 + chlorine (ClCl) -> C=C(COC=CC(F)(F)F)c1ccc(Cl)o1 + hydrogen chloride (Cl): -109.8, -105.1
C=C(COC=CC(F)(F)F)c1ccco1 + methane (C) -> 2-vinylfuran (C=Cc1ccco1) + CCOC=CC(F)(F)F: 12.5, 0.2
C=C(COC=CC(F)F)C(=O)OC + methane (C) -> C=C(C)C(=O)OC + COC=CC(F)F: 14.9, 3.9
C=C(COC=CC(F)F)C(=O)OC + hydrogen bromide (Br) -> C=C(COCC(Br)C(F)F)C(=O)OC: -47.3, -0.6
C=C(COC=CC(F)F)C(=O)OC + water (O) -> COC(=O)C(CO)COC=CC(F)F: -28.8, 22.2
C=C(COC=CC(F)F)C(=O)OC + hydrogen chloride (Cl) -> COC(=O)C(CCl)COC=CC(F)F: -52.0, -6.5
C=C(COC=CC(F)F)C(=O)OC + hydrogen ([H][H]) -> C=C(COCCC(F)F)C(=O)OC: -110.2, -73.8
C=C(COC=CC(F)F)C(=O)OC + chlorine (ClCl) -> C=C(C(=O)OC)C(Cl)OC=CC(F)F + hydrogen chloride (Cl): -116.5, -112.2
C=C(COC=CC(F)F)C(=O)OC + chlorine (ClCl) -> C=C(COC=CC(F)(F)Cl)C(=O)OC + hydrogen chloride (Cl): -121.9, -117.4
C=C(COC=CC(F)F)C(=O)OC + bromine (BrBr) -> C=C(COC(Br)C(Br)C(F)F)C(=O)OC: -99.6, -48.9
C=C(COC=CC(N)=O)C(N)=O + hydrogen bromide (Br) -> C=C(COCC(Br)C(N)=O)C(N)=O: -46.6, 3.5
C=C(COC=CC(N)=O)C(N)=O + hydrogen ([H][H]) -> C=C(COCCC(N)=O)C(N)=O: -106.4, -66.7
C=C(COC=CC(N)=O)C(N)=O + water (O) -> C=C(COC=CC(=O)O)C(N)=O + ammonia (N): 2.7, 6.6
C=C(COC=CC(N)=O)C(N)=O + 1,3-butadiene (C=CC=C) -> C=C(COC1CC=CCC1C(N)=O)C(N)=O: -150.3, -86.6
C=C(COC=CC(N)=O)C(N)=O + bromine (BrBr) -> NC(=O)C=COCC(Br)(CBr)C(N)=O: -104.8, -54.0
C=C(COC=CC(N)=O)C(N)=O + hydrogen chloride (Cl) -> CC(Cl)(COC=CC(N)=O)C(N)=O: -62.1, -16.4
C=C(COC=CC(N)=O)C(N)=O + hydrogen ([H][H]) -> CC(COC=CC(N)=O)C(N)=O: -126.8, -89.7
C=C(COC=CC(N)=O)C(N)=O + water (O) -> C=C(COC(O)CC(N)=O)C(N)=O: -68.6, -16.7
C=C(COC=CC1CC1)C(C)=O + chlorine (ClCl) -> C=C(C(C)=O)C(Cl)OC=CC1CC1 + hydrogen chloride (Cl): -127.6, -125.8
C=C(COC=CC1CC1)C(C)=O + 1,3-butadiene (C=CC=C) -> CC(=O)C1(COC=CC2CC2)CC=CCC1: -159.4, -94.4
C=C(COC=CC1CC1)C(C)=O + hydroxylamine (NO) -> C=C(COC=CC1CC1)C(C)=NO + water (O): -46.4, -39.7
C=C(COC=CC1CC1)C(C)=O + water (O) -> CC(=O)C(C)(O)COC=CC1CC1: -54.2, -6.1
C=C(COC=CC1CC1)C(C)=O + bromine (BrBr) -> CC(=O)C(Br)(CBr)COC=CC1CC1: -104.3, -53.6
C=C(COC=CC1CC1)C(C)=O + hydrogen ([H][H]) -> C=C(COC=CCCC)C(C)=O: -149.4, -116.7
C=C(COC=CC1CC1)C(C)=O + methanol (CO) -> C=C(COC=CC1CC1)C(C)(O)OC: -24.0, 32.2
C=C(COC=CC1CC1)C(C)=O + hydrogen chloride (Cl) -> C=C(COCC(Cl)C1CC1)C(C)=O: -51.1, -6.1
C=C(COC=CC1CCC1)c1ccncc1 + hydrogen ([H][H]) -> CC(COC=CC1CCC1)c1ccncc1: -113.9, -79.6
C=C(COC=CC1CCC1)c1ccncc1 + 1,3-butadiene (C=CC=C) -> C1=CCC(COC=CC2CCC2)(c2ccncc2)CC1: -159.3, -95.5
C=C(COC=CC1CCC1)c1ccncc1 + hydrogen bromide (Br) -> C=C(COCC(Br)C1CCC1)c1ccncc1: -61.7, -15.3
C=C(COC=CC1CCC1)c1ccncc1 + water (O) -> OCC(COC=CC1CCC1)c1ccncc1: -28.7, 17.6
C=C(COC=CC1CCC1)c1ccncc1 + chlorine (ClCl) -> C=C(COC=CC1CC(Cl)C1)c1ccncc1 + hydrogen chloride (Cl): -128.8, -126.3
C=C(COC=CC1CCC1)c1ccncc1 + hydrogen ([H][H]) -> C=C(COC=CCCCC)c1ccncc1: -137.4, -107.2
C=C(COC=CC1CCC1)c1ccncc1 + hydrogen ([H][H]) -> C=C(COCCC1CCC1)c1ccncc1: -108.9, -72.2
C=C(COC=CC1CCC1)c1ccncc1 + nitric acid (O[N+](=O)[O-]) -> C=C(COC=CC1CCC1)c1ccncc1[N+](=O)[O-] + water (O): -99.4, -93.6
C=C(COC=CC1CO1)N(C)C + hydrogen chloride (Cl) -> CN(C)C(CCl)COC=CC1CO1: -32.9, 13.4
C=C(COC=CC1CO1)N(C)C + 1,3-butadiene (C=CC=C) -> C=C(COC1CC=CCC1C1CO1)N(C)C: -165.6, -101.6
C=C(COC=CC1CO1)N(C)C + methane (C) -> C=CN(C)C + CCOC=CC1CO1: 12.4, 1.2
C=C(COC=CC1CO1)N(C)C + hydrogen chloride (Cl) -> C=C(COCC(Cl)C1CO1)N(C)C: -48.0, -2.0
C=C(COC=CC1CO1)N(C)C + water (O) -> C=C(COC(O)CC1CO1)N(C)C: -62.7, -15.2
C=C(COC=CC1CO1)N(C)C + chlorine (ClCl) -> C=C(COC=CC1CO1)N(C)CCl + hydrogen chloride (Cl): -138.0, -136.2
C=C(COC=CC1CO1)N(C)C + water (O) -> CN(C)C(CO)COC=CC1CO1: -18.2, 29.2
C=C(COC=CC1CO1)N(C)C + hydrogen ([H][H]) -> C=C(COCCC1CO1)N(C)C: -112.4, -74.5
C=C(COC=CC1CO1)P(C)C + methane (C) -> C=CP(C)C + CCOC=CC1CO1: 15.6, 2.7
C=C(COC=CC1CO1)P(C)C + bromine (BrBr) -> C=C(COC(Br)C(Br)C1CO1)P(C)C: -113.1, -62.5
C=C(COC=CC1CO1)P(C)C + methane (C) -> C=COCC(=C)P(C)C + methyloxirane (CC1CO1): 15.1, 5.7
C=C(COC=CC1CO1)P(C)C + hydrogen chloride (Cl) -> C=C(COC(Cl)CC1CO1)P(C)C: -69.1, -22.2
C=C(COC=CC1CO1)P(C)C + chlorine (ClCl) -> C=C(C(Cl)OC=CC1CO1)P(C)C + hydrogen chloride (Cl): -127.7, -125.5
C=C(COC=CC1CO1)P(C)C + 1,3-butadiene (C=CC=C) -> CP(C)C1(COC=CC2CO2)CC=CCC1: -159.1, -93.1
C=C(COC=CC1CO1)P(C)C + hydrogen ([H][H]) -> CC(COC=CC1CO1)P(C)C: -124.2, -88.9
C=C(COC=CC1CO1)P(C)C + hydrogen chloride (Cl) -> CP(C)C(CCl)COC=CC1CO1: -59.6, -14.2